## Calculated reaction energies (isolated molecules, 298.15 K, ±2 to 4 kJ/mol)

| reaction | type | ΔH (kJ/mol) | Gibbs energy of reaction (kJ/mol) |
| --- | --- | --- | --- |
| CSC=CCCCl = CSC=C=CCCl + hydrogen ([H][H]) | reverse of the hydrogenation of the C=C bond | 166 | 129 |
| CSC1CC=CCC1=CCCl = CSC=C=CCCl + 1,3-butadiene (C=CC=C) | reverse of the Diels-Alder reaction with 1,3-butadiene | 213 | 150 |
| CSC=C=CC(Cl)c1ccccc1 + hydrogen chloride (Cl) = CSC=C=CCc1ccccc1 + chlorine (ClCl) | reverse of the chlorination of a saturated carbon | 121 | 119 |
| ClCSC=C=CCc1ccccc1 + hydrogen chloride (Cl) = CSC=C=CCc1ccccc1 + chlorine (ClCl) | reverse of the chlorination of a saturated carbon | 112 | 108 |
| CSC(Cl)C=CO = CSC=C=CO + hydrogen chloride (Cl) | reverse of the addition of hydrogen chloride to the C=C bond | 108 | 59 |
| CSC=CC(O)O = CSC=C=CO + water (O) | reverse of the addition of water to the C=C bond | 110 | 63 |
| C[Si](C)(C)C=C1CC=CCC1C(=O)O = C[Si](C)(C)C=C=CC(=O)O + 1,3-butadiene (C=CC=C) | reverse of the Diels-Alder reaction with 1,3-butadiene | 185 | 121 |
| C[Si](C)(C=C=CC(=O)O)CCl + hydrogen chloride (Cl) = C[Si](C)(C)C=C=CC(=O)O + chlorine (ClCl) | reverse of the chlorination of a saturated carbon | 105 | 102 |
| C[Si](C)(C)C=C1CC=CCC1c1ccc(F)cc1 = C[Si](C)(C)C=C=Cc1ccc(F)cc1 + 1,3-butadiene (C=CC=C) | reverse of the Diels-Alder reaction with 1,3-butadiene | 181 | 116 |
| C[Si](C)(C)C(O)C=Cc1ccc(F)cc1 = C[Si](C)(C)C=C=Cc1ccc(F)cc1 + water (O) | reverse of the addition of water to the C=C bond | 52 | 4 |
| FCC=C=Cc1ccc(CCl)cc1 + hydrogen chloride (Cl) = Cc1ccc(C=C=CCF)cc1 + chlorine (ClCl) | reverse of the chlorination of a saturated carbon | 114 | 109 |
| Cc1ccc(C=C=CCF)c([N+](=O)[O-])c1 + water (O) = Cc1ccc(C=C=CCF)cc1 + nitric acid (O[N+](=O)[O-]) | reverse of the nitration of the aromatic ring with nitric acid | 113 | 106 |
| Cc1ccc(C=C=Cc2ccco2)cc1[N+](=O)[O-] + water (O) = Cc1ccc(C=C=Cc2ccco2)cc1 + nitric acid (O[N+](=O)[O-]) | reverse of the nitration of the aromatic ring with nitric acid | 120 | 109 |
| Cc1ccc(C=C=Cc2occc2Cl)cc1 + hydrogen chloride (Cl) = Cc1ccc(C=C=Cc2ccco2)cc1 + chlorine (ClCl) | reverse of the chlorination of the aromatic ring | 112 | 109 |
| ClCC1CC=CCC1=CC1CO1 = ClCC=C=CC1CO1 + 1,3-butadiene (C=CC=C) | reverse of the Diels-Alder reaction with 1,3-butadiene | 218 | 154 |
| ClCCC(Cl)=CC1CO1 = ClCC=C=CC1CO1 + hydrogen chloride (Cl) | reverse of the addition of hydrogen chloride to the C=C bond | 117 | 70 |
| OC(C=Cc1ccc(Cl)cc1)c1ccco1 = Clc1ccc(C=C=Cc2ccco2)cc1 + water (O) | reverse of the addition of water to the C=C bond | 69 | 22 |
| Clc1ccc(C(Br)C=Cc2ccco2)cc1 = Clc1ccc(C=C=Cc2ccco2)cc1 + hydrogen bromide (Br) | reverse of the addition of hydrogen bromide to the C=C bond | 107 | 60 |
| FC(F)(F)C1CC=CCC1=CCCl = FC(F)(F)C=C=CCCl + 1,3-butadiene (C=CC=C) | reverse of the Diels-Alder reaction with 1,3-butadiene | 225 | 160 |
| OC(C=CC(F)(F)F)CCl = FC(F)(F)C=C=CCCl + water (O) | reverse of the addition of water to the C=C bond | 102 | 51 |
| FC(F)(F)C=C=Cc1ccc(C(F)(F)F)cc1Cl + hydrogen chloride (Cl) = FC(F)(F)C=C=Cc1ccc(C(F)(F)F)cc1 + chlorine (ClCl) | reverse of the chlorination of the aromatic ring | 117 | 113 |
| FC(F)(F)c1ccc(C=C2CC=CCC2C(F)(F)F)cc1 = FC(F)(F)C=C=Cc1ccc(C(F)(F)F)cc1 + 1,3-butadiene (C=CC=C) | reverse of the Diels-Alder reaction with 1,3-butadiene | 220 | 154 |
| FC(F)(F)c1ccc(C=C(Br)C(Br)CCl)cc1 = FC(F)(F)c1ccc(C=C=CCCl)cc1 + bromine (BrBr) | reverse of the addition of bromine to the C=C bond | 154 | 101 |
| OCC=C=Cc1ccc(C(F)(F)F)cc1 + hydrogen chloride (Cl) = FC(F)(F)c1ccc(C=C=CCCl)cc1 + water (O) | reverse of the exchange of chlorine for hydroxyl | -23 | -24 |